Calculated geometry and vibrations (gas phase, Å, at the energy minimum):

C=C/C=C(/C=C)C(=O)CO, C8H10O2:

20
C=C/C=C(/C=C)C(=O)CO
C 0.3908 -2.7369 2.1006
C -0.0283 -1.7210 1.3342
C 0.7392 -1.2132 0.2152
C 0.3706 -0.1830 -0.5745
C 1.1912 0.2704 -1.6881
C 0.8459 1.2380 -2.5473
C -0.8984 0.5640 -0.3039
O -1.9599 0.2758 -0.8148
C -0.8118 1.7360 0.6448
O -2.0452 2.3772 0.7798
H 1.3363 -3.2263 1.9081
H -0.2014 -3.0995 2.9268
H -0.9865 -1.2594 1.5437
H 1.6781 -1.7123 -0.0017
H 2.1418 -0.2368 -1.8052
H -0.1025 1.7542 -2.4776
H 1.5050 1.5224 -3.3532
H -0.0495 2.4238 0.2647
H -0.4511 1.3589 1.6084
H -2.6644 1.8677 0.2397

Harmonic vibrations (cm^-1): 12, 84, 90, 130, 144, 184, 196, 246, 331, 332, 411, 421, 476, 514, 572, 656, 678, 726, 828, 911, 928, 935, 960, 976, 1008, 1016, 1042, 1084, 1150, 1178, 1243, 1256, 1306, 1323, 1330, 1392, 1442, 1456, 1470, 1490, 1618, 1662, 1677, 1759, 3009, 3043, 3146, 3150, 3151, 3162, 3162, 3248, 3248, 3719
Zero-point energy: 422.8 kJ/mol
Entropy at 298.15 K (vibrations below 60 cm^-1 counted as 60): 431.7 J/(mol K)
Rotational constants (GHz): 1.522, 1.013, 0.696

CC(=O)O[C@@H](C)Cc1ccc(Cl)cc1, C11H13ClO2:

27
CC(=O)O[C@@H](C)Cc1ccc(Cl)cc1
C 1.3771 3.7441 -2.0402
C 1.3216 2.4855 -1.2276
O 2.2249 1.6969 -1.1030
O 0.1174 2.3419 -0.6450
C -0.0592 1.1507 0.1526
C -1.1750 1.4508 1.1243
C -0.3654 -0.0268 -0.7698
C -0.3397 -1.3330 -0.0269
C -1.5129 -1.9951 0.3268
C -1.4788 -3.1883 1.0407
C -0.2507 -3.7211 1.4034
Cl -0.1945 -5.2082 2.2893
C 0.9354 -3.0829 1.0641
C 0.8820 -1.8925 0.3515
H 2.3606 3.8423 -2.4848
H 1.1617 4.6014 -1.4066
H 0.6161 3.7087 -2.8170
H 0.8757 0.9593 0.6780
H -2.0908 1.6905 0.5848
H -0.9144 2.2934 1.7606
H -1.3589 0.5815 1.7534
H 0.3850 -0.0437 -1.5596
H -1.3416 0.1321 -1.2308
H -2.4692 -1.5780 0.0392
H -2.3897 -3.7011 1.3111
H 1.8811 -3.5170 1.3528
H 1.8024 -1.3913 0.0788

Harmonic vibrations (cm^-1): 25, 36, 42, 57, 92, 98, 160, 192, 231, 260, 287, 309, 381, 381, 415, 417, 445, 484, 530, 613, 643, 647, 689, 734, 824, 844, 847, 870, 898, 918, 965, 980, 987, 1036, 1040, 1073, 1088, 1104, 1120, 1132, 1175, 1197, 1232, 1248, 1287, 1312, 1327, 1339, 1379, 1398, 1413, 1425, 1440, 1480, 1488, 1490, 1498, 1508, 1532, 1621, 1648, 1791, 3047, 3051, 3067, 3085, 3109, 3129, 3138, 3142, 3174, 3178, 3182, 3211, 3212
Zero-point energy: 573.3 kJ/mol
Entropy at 298.15 K (vibrations below 60 cm^-1 counted as 60): 504.4 J/(mol K)
Rotational constants (GHz): 1.822, 0.229, 0.214

N#C[C@@](N)(CCO)[N+](=O)[O-], C4H7N3O3:

17
N#C[C@@](N)(CCO)[N+](=O)[O-]
N -3.3895 0.2365 0.5534
C -2.2681 0.2689 0.2776
C -0.8335 0.3394 -0.0487
N -0.4141 1.6774 -0.1125
C -0.0139 -0.4987 0.9403
C 1.4071 -0.7782 0.4948
O 2.1080 0.4560 0.3894
N -0.7155 -0.4167 -1.4366
O -0.1932 0.1859 -2.3524
O -1.1230 -1.5636 -1.4635
H 0.5882 1.7388 -0.2276
H -0.8984 2.2057 -0.8224
H -0.0100 0.0477 1.8820
H -0.5221 -1.4486 1.0893
H 1.8752 -1.4237 1.2404
H 1.4127 -1.3080 -0.4610
H 2.9899 0.2813 0.0575

Harmonic vibrations (cm^-1): 52, 60, 131, 146, 186, 231, 273, 302, 329, 359, 384, 454, 488, 518, 547, 624, 718, 781, 837, 862, 895, 965, 1035, 1097, 1118, 1207, 1265, 1305, 1336, 1359, 1377, 1416, 1463, 1468, 1538, 1625, 1670, 2301, 3030, 3070, 3088, 3144, 3529, 3633, 3857
Zero-point energy: 335.4 kJ/mol
Entropy at 298.15 K (vibrations below 60 cm^-1 counted as 60): 418.3 J/(mol K)
Rotational constants (GHz): 1.831, 1.133, 0.975

NC[C@@H]1C[C@H](N)OC1=O, C5H10N2O2:

19
NC[C@@H]1C[C@H](N)OC1=O
N 2.2849 0.2821 -0.1146
C 1.4606 1.1136 0.7584
C -0.0122 0.8304 0.5037
C -0.4845 -0.5866 0.7830
C -1.6240 -0.7819 -0.2035
N -1.7953 -2.1283 -0.5998
O -1.2756 0.0900 -1.3339
C -0.3560 1.0021 -0.9660
O 0.1091 1.8039 -1.7285
H 3.2408 0.2691 0.2100
H 2.2944 0.6816 -1.0449
H 1.6908 0.8639 1.7943
H 1.6362 2.1844 0.6269
H -0.6198 1.5554 1.0531
H -0.8086 -0.7563 1.8064
H 0.3192 -1.2839 0.5425
H -2.5714 -0.4038 0.1798
H -0.9452 -2.5029 -0.9977
H -2.5435 -2.2328 -1.2693

Harmonic vibrations (cm^-1): 69, 121, 128, 228, 267, 302, 333, 374, 490, 508, 532, 600, 635, 728, 791, 823, 874, 904, 931, 980, 995, 1025, 1065, 1133, 1156, 1196, 1212, 1215, 1267, 1306, 1332, 1360, 1375, 1392, 1424, 1462, 1500, 1506, 1662, 1674, 1829, 3023, 3043, 3065, 3080, 3086, 3136, 3510, 3526, 3599, 3619
Zero-point energy: 427.0 kJ/mol
Entropy at 298.15 K (vibrations below 60 cm^-1 counted as 60): 382.8 J/(mol K)
Rotational constants (GHz): 2.613, 1.312, 1.060

C#C/C(CBr)=N/O, C4H4BrNO:

11
C#C/C(CBr)=N/O
C -0.8449 0.6218 -2.4730
C -0.4370 0.1959 -1.4214
C 0.0527 -0.2145 -0.1439
C 0.3839 0.8339 0.8658
Br -1.2159 1.3100 1.8701
N 0.1683 -1.4817 0.0526
O 0.6224 -1.7509 1.3373
H -1.2112 0.9740 -3.4054
H 1.1045 0.4767 1.5892
H 0.7168 1.7450 0.3841
H 0.6604 -2.7102 1.3447

Harmonic vibrations (cm^-1): 33, 111, 167, 221, 332, 376, 461, 517, 546, 562, 646, 677, 717, 810, 907, 1007, 1141, 1244, 1287, 1410, 1478, 1648, 2173, 3130, 3209, 3462, 3838
Zero-point energy: 192.1 kJ/mol
Entropy at 298.15 K (vibrations below 60 cm^-1 counted as 60): 372.1 J/(mol K)
Rotational constants (GHz): 2.247, 1.227, 0.852

C#C/C(CBr)=N\O, C4H4BrNO:

11
C#C/C(CBr)=N\O
C -0.9834 -1.1713 -1.7945
C -0.4453 -0.5450 -0.9157
C 0.1378 0.2040 0.1496
C -0.6897 0.5754 1.3303
Br -1.1402 -1.0036 2.3787
N 1.3592 0.6053 0.1737
O 2.0514 0.2246 -0.9623
H -1.4430 -1.7271 -2.5739
H -1.6382 1.0108 1.0355
H -0.1348 1.2397 1.9814
H 2.9263 0.5874 -0.8029

Harmonic vibrations (cm^-1): 58, 102, 155, 256, 293, 316, 441, 449, 592, 664, 666, 678, 708, 774, 893, 1031, 1156, 1245, 1297, 1401, 1474, 1656, 2167, 3115, 3194, 3461, 3832
Zero-point energy: 191.8 kJ/mol
Entropy at 298.15 K (vibrations below 60 cm^-1 counted as 60): 374.3 J/(mol K)
Rotational constants (GHz): 3.162, 0.941, 0.786